## Acidities (computed, gas phase, 298.15 K, ±2 kJ/mol)

### C=CCOC(=O)C(O)C1CC1

ion formed	atom	deprotonation enthalpy (kJ/mol)
C=CCOC(=O)C([O-])C1CC1	O	1532.4
C=CCOC(=O)[C-](O)C1CC1	C	1538.4

### C=CCOC(=O)C(O)C=C

ion formed	atom	deprotonation enthalpy (kJ/mol)
C=CCOC(=O)[C-](O)C=C	C	1474.6
C=CCOC(=O)C([O-])C=C	O	1532.7

### C=CCOC(=O)C(O)CO

ion formed	atom	deprotonation enthalpy (kJ/mol)
C=CCOC(=O)C([O-])CO	O	1496.6
C=CCOC(=O)C(O)C[O-]	O	1502.5
C=CCOC(=O)[C-](O)CO	C	1519.6

### C=CCOC(=O)C(O)N(C)C

ion formed	atom	deprotonation enthalpy (kJ/mol)
C=CCOC(=O)C([O-])N(C)C	O	1519.3
C=CCOC(=O)[C-](O)N(C)C	C	1553.9

### C=CCOC(=O)C(O)NC(C)=O

ion formed	atom	deprotonation enthalpy (kJ/mol)
C=CCOC(=O)C(O)[N-]C(C)=O	N	1460.6
C=CCOC(=O)C([O-])NC(C)=O	O	1487.0
C=CCOC(=O)[C-](O)NC(C)=O	C	1503.1
C=CCOC(=O)C(O)NC([CH2-])=O	C	1518.5

### C=CCOC(=O)C(O)OC(C)=O

ion formed	atom	deprotonation enthalpy (kJ/mol)
C=CCOC(=O)C(O)OC([CH2-])=O	C	1502.1
C=CCOC(=O)[C-](O)OC(C)=O	C	1551.2

### C=CCOC(=O)C(O)S

ion formed	atom	deprotonation enthalpy (kJ/mol)
C=CCOC(=O)C(O)[S-]	S	1414.2
C=CCOC(=O)[C-](O)S	C	1503.1

### C=CCOC(=O)C(O)S(C)(=O)=O

ion formed	atom	deprotonation enthalpy (kJ/mol)
C=CCOC(=O)[C-](O)S(C)(=O)=O	C	1451.9
C=CCOC(=O)C(O)S([CH2-])(=O)=O	C	1488.8